Enthalpies of isomers (computed, isolated molecules, 298.15 K, from a machine-learned potential, ±0.2 kcal/mol)

C14H15BrN2O2:

isomer                                  relative enthalpy (kcal/mol)
OCc1ccc2c(OC[C@@H]3CC[C@H]3Br)nccc2n1   0.0
OCc1ccc2c(OC[C@@H]3CC[C@@H]3Br)nccc2n1  1.6

C5H9NO5:

isomer                             relative enthalpy (kcal/mol)
CO[C@@]1(O)CCO[C@@H]1[N+](=O)[O-]  0.0
CO[C@@]1(O)CCO[C@H]1[N+](=O)[O-]   0.7

C9H14O:

isomer              relative enthalpy (kcal/mol)
C=C(/C=C/CO)C1CCC1  0.0
C=C(/C=C\CO)C1CCC1  3.5